Geometry and vibrations, computed (isolated molecules, Å, at the energy minimum)

**Cc1scnc1S(=O)(=O)NC(F)(F)F, C5H5F3N2O2S2**

19
Cc1scnc1S(=O)(=O)NC(F)(F)F
H 0.461 -2.268 1.353
H -2.137 1.886 -1.001
H -0.911 2.895 -1.780
C -1.075 2.115 -1.040
F 0.416 0.124 3.320
O -1.897 -1.932 0.333
S -1.099 -0.807 0.662
C -0.283 0.893 -1.380
H -0.785 2.489 -0.060
N 0.057 -1.403 1.685
H 1.944 -1.302 -2.946
F 1.941 -1.329 2.857
N 0.646 -1.258 -1.298
C 1.227 -0.762 -2.348
O -1.632 0.364 1.263
S 0.771 0.849 -2.735
C -0.202 -0.324 -0.763
C 0.984 -0.560 2.344
F 1.573 0.330 1.533

Frequencies (harmonic, cm-1): 30, 32, 50, 83, 124, 145, 162, 220, 244, 305, 331, 335, 342, 419, 449, 482, 507, 529, 563, 595, 611, 660, 687, 704, 718, 821, 824, 859, 898, 972, 1054, 1080, 1174, 1190, 1203, 1206, 1258, 1306, 1330, 1426, 1433, 1466, 1472, 1487, 1495, 1557, 3061, 3141, 3146, 3236, 3582
Zero-point energy: 72.9 kcal/mol
Entropy at 298.15 K (vibrations below 60 cm^-1 counted as 60): 487.0 J/(mol K)
Rotational constants (GHz): 0.892, 0.420, 0.386

**Cc1snc(NCCO)c1NO, C6H11N3O2S**

23
Cc1snc(NCCO)c1NO
H -4.326 -0.195 0.460
C -2.211 -0.303 0.148
H 2.278 -1.491 0.924
H 1.418 0.197 -1.121
N -0.145 -0.680 1.512
H -1.442 1.355 -1.972
C 2.508 -0.485 0.564
O 3.253 1.700 1.295
H 2.132 0.411 2.476
N -0.926 0.491 -1.853
C 2.929 0.392 1.730
N 1.359 0.085 -0.123
C -3.613 -0.248 -0.359
O -1.611 -0.421 -2.741
H -0.907 -0.718 -3.322
H -3.833 -1.129 -0.959
H 3.827 -0.017 2.190
S -1.782 -0.864 1.699
C -1.059 0.026 -0.515
H 3.326 -0.540 -0.152
C 0.090 -0.207 0.306
H 2.486 2.018 0.812
H -3.750 0.625 -0.996

Frequencies (harmonic, cm-1): 46, 51, 57, 68, 110, 132, 174, 208, 215, 243, 291, 314, 352, 387, 403, 477, 540, 542, 548, 599, 642, 686, 746, 853, 856, 880, 899, 931, 1021, 1046, 1053, 1088, 1127, 1147, 1177, 1217, 1256, 1303, 1349, 1387, 1394, 1400, 1421, 1433, 1466, 1471, 1487, 1492, 1506, 1518, 1564, 1614, 3037, 3048, 3048, 3105, 3117, 3121, 3135, 3499, 3623, 3808, 3828
Zero-point energy: 115.2 kcal/mol
Entropy at 298.15 K (vibrations below 60 cm^-1 counted as 60): 486.8 J/(mol K)
Rotational constants (GHz): 1.303, 0.507, 0.398

**Cc1snc(S[C@H]2CC[C@H]3NCCC[C@H]3C2)c1N(N)[C@H](C)CCO, C17H30N4OS2**

54
Cc1snc(S[C@H]2CC[C@H]3NCCC[C@H]3C2)c1N(N)[C@H](C)CCO
C -0.301 3.832 3.429
C 0.474 -0.405 -1.915
H -0.046 0.610 -4.653
H 0.676 2.543 2.202
C 1.633 0.052 2.431
C 0.644 1.704 4.063
C 0.813 0.945 -4.073
H 0.660 -3.361 -6.150
H -1.934 2.985 2.318
N 0.598 -1.643 -2.591
H 2.727 1.228 3.870
H -2.442 4.006 3.651
C -1.711 3.251 3.355
H 1.744 -0.053 4.579
C -1.564 -2.815 -2.107
C -0.326 -3.186 -4.257
H -1.261 -3.617 -4.618
H -0.015 -1.287 -6.828
H 1.660 0.328 -4.371
C -0.648 -2.188 -3.152
H 1.337 -2.114 -5.081
H -0.997 1.069 1.840
H -1.155 -1.331 -3.599
H 1.025 1.983 -4.322
C 0.261 -0.601 2.285
H 1.772 0.793 1.645
S 0.408 2.075 -1.528
H -1.069 -3.659 -1.624
O -0.440 -1.604 -6.030
H -2.474 -3.182 -2.581
C -0.906 0.323 2.626
C 0.571 0.779 -2.611
H -1.764 2.343 5.298
N 1.408 -2.637 -1.979
H 2.372 -2.374 -2.131
N 0.751 2.854 3.166
H 0.760 2.101 5.077
C 0.264 -0.130 -0.515
C 1.769 0.714 3.799
H -0.188 4.659 2.728
H 0.276 -3.992 -3.835
H 1.258 -2.679 -0.975
C 0.411 -2.580 -5.427
H -0.128 4.235 4.432
C -0.722 1.006 3.983
H 2.407 -0.705 2.297
H -1.846 -2.095 -1.341
H 0.224 -1.470 2.953
H -1.832 -0.255 2.626
C -1.834 2.022 4.254
H -0.751 0.238 4.765
H -2.813 1.553 4.130
S 0.037 -1.412 0.670
N 0.227 1.145 -0.176

Frequencies (harmonic, cm-1): 8, 26, 30, 44, 60, 75, 79, 93, 113, 132, 139, 162, 168, 193, 202, 211, 227, 241, 253, 260, 272, 279, 292, 318, 331, 341, 348, 364, 370, 378, 385, 411, 420, 460, 478, 484, 510, 516, 545, 563, 601, 606, 656, 668, 728, 747, 779, 782, 811, 826, 846, 860, 861, 863, 882, 889, 915, 920, 923, 965, 975, 975, 1000, 1001, 1011, 1016, 1028, 1052, 1077, 1084, 1089, 1099, 1108, 1127, 1132, 1141, 1150, 1170, 1172, 1177, 1196, 1208, 1220, 1233, 1243, 1252, 1272, 1278, 1287, 1304, 1313, 1315, 1334, 1336, 1338, 1355, 1360, 1362, 1369, 1377, 1380, 1386, 1387, 1390, 1399, 1400, 1405, 1410, 1415, 1425, 1452, 1470, 1481, 1482, 1488, 1489, 1495, 1498, 1503, 1503, 1505, 1506, 1520, 1526, 1564, 1689, 2996, 3007, 3014, 3016, 3018, 3018, 3028, 3030, 3034, 3043, 3046, 3048, 3056, 3061, 3062, 3065, 3074, 3086, 3088, 3103, 3112, 3113, 3116, 3121, 3127, 3130, 3440, 3485, 3556, 3856
Zero-point energy: 295.3 kcal/mol
Entropy at 298.15 K (vibrations below 60 cm^-1 counted as 60): 699.3 J/(mol K)
Rotational constants (GHz): 0.453, 0.106, 0.097

**Cc1snc(S[C@H]2CC[C@@H]3NCCC[C@H]3C2)c1N(N)[C@H](C)CCO, C17H30N4OS2**

54
Cc1snc(S[C@H]2CC[C@@H]3NCCC[C@H]3C2)c1N(N)[C@H](C)CCO
H -0.736 4.489 3.008
H -1.520 -1.535 2.892
H 0.214 0.591 -1.657
C -0.085 1.746 1.270
S 4.263 -2.451 -0.628
H 0.176 -4.052 -1.512
H -0.368 -0.503 3.738
C -1.861 0.579 2.614
C 0.071 -1.419 -2.437
C -2.285 -0.783 -1.529
H 0.472 0.459 -3.402
C 2.175 -2.186 0.562
N -1.985 2.999 2.304
H 0.251 5.166 0.860
C 0.843 0.553 1.475
C 1.782 -2.176 -0.821
H -0.684 1.567 0.365
C -1.277 4.257 2.086
C -0.291 4.219 0.922
H -2.611 2.824 1.525
C 0.665 -0.016 -2.441
N -0.285 -3.312 -0.983
C 2.886 -2.336 -1.631
H -0.170 -3.541 0.002
H -1.832 -2.350 -2.903
C -1.445 -1.359 -2.663
C 0.677 3.052 1.085
H -3.230 -0.424 -1.939
H -0.543 -0.911 0.727
C -1.073 1.867 2.436
H 2.750 -1.518 -3.616
H -1.997 -2.477 -0.646
H 1.455 0.707 2.370
H 1.349 2.978 0.227
H -0.486 2.045 3.347
H 4.054 -2.679 -3.384
H 2.393 -3.241 -3.514
S 1.078 -2.184 1.940
N 0.411 -2.071 -1.171
H -1.592 -0.743 -3.553
H -2.016 5.045 1.943
H -2.536 0.685 3.464
C 0.029 -0.722 1.633
N 3.463 -2.324 0.803
H -2.479 0.409 1.726
H 1.305 3.221 1.966
H -1.779 0.080 -1.083
H 1.740 -0.022 -2.273
O -2.593 -1.726 -0.519
H -0.846 4.103 -0.014
H 1.531 0.464 0.629
C -0.935 -0.618 2.809
H 0.483 -1.976 -3.291
C 3.024 -2.448 -3.118

Frequencies (harmonic, cm-1): 20, 26, 40, 62, 72, 84, 90, 97, 131, 136, 150, 182, 184, 185, 204, 217, 221, 248, 257, 266, 282, 296, 311, 327, 341, 351, 357, 369, 400, 417, 424, 447, 452, 469, 472, 490, 505, 522, 531, 575, 592, 605, 622, 670, 747, 754, 784, 789, 817, 820, 837, 863, 868, 870, 877, 904, 924, 928, 944, 974, 988, 995, 1002, 1016, 1019, 1030, 1050, 1052, 1059, 1073, 1103, 1120, 1121, 1136, 1145, 1150, 1156, 1163, 1175, 1185, 1201, 1215, 1225, 1232, 1242, 1259, 1273, 1276, 1280, 1300, 1314, 1322, 1330, 1343, 1351, 1360, 1371, 1372, 1379, 1383, 1384, 1386, 1391, 1396, 1399, 1402, 1404, 1416, 1421, 1427, 1476, 1480, 1482, 1486, 1489, 1493, 1494, 1496, 1497, 1500, 1501, 1503, 1515, 1531, 1561, 1662, 2964, 2965, 2980, 3005, 3009, 3014, 3015, 3016, 3023, 3024, 3040, 3044, 3048, 3057, 3060, 3062, 3070, 3082, 3087, 3090, 3093, 3115, 3116, 3123, 3125, 3130, 3383, 3482, 3486, 3668
Zero-point energy: 295.5 kcal/mol
Entropy at 298.15 K (vibrations below 60 cm^-1 counted as 60): 685.6 J/(mol K)
Rotational constants (GHz): 0.298, 0.144, 0.132

**Cc1sncc1S(C)(=O)=O, C5H7NO2S2**

17
Cc1sncc1S(C)(=O)=O
O -1.272 -2.109 -1.023
C 0.270 0.602 1.244
H -0.984 0.287 -2.409
H 2.128 1.413 1.916
S -0.162 -1.231 -0.805
H 0.752 0.560 -2.039
H -2.805 -0.430 0.447
O 1.142 -1.751 -0.522
H 0.257 -0.830 -3.046
C -1.954 0.065 0.892
H 2.100 0.975 0.204
H 2.194 -0.289 1.415
C 1.760 0.684 1.197
C -0.023 -0.181 -2.219
C -0.610 -0.139 0.484
N -2.131 0.903 1.891
S -0.662 1.470 2.371

Frequencies (harmonic, cm-1): 40, 86, 108, 159, 215, 220, 262, 295, 325, 340, 422, 498, 528, 547, 608, 648, 735, 778, 801, 884, 925, 974, 976, 1047, 1075, 1174, 1192, 1234, 1331, 1353, 1381, 1422, 1449, 1460, 1462, 1484, 1492, 1553, 3055, 3059, 3129, 3146, 3164, 3175, 3220
Zero-point energy: 76.4 kcal/mol
Entropy at 298.15 K (vibrations below 60 cm^-1 counted as 60): 420.0 J/(mol K)
Rotational constants (GHz): 1.909, 0.780, 0.635

**Cc1snnc1N(C)[C@H]1C[C@H]2[C@@H](C1)C2(O)O, C10H15N3O2S**

31
Cc1snnc1N(C)[C@H]1C[C@H]2[C@@H](C1)C2(O)O
H 1.305 -3.395 -1.029
C -0.567 -1.229 0.359
H 1.965 -1.642 2.576
H 0.413 3.061 -0.911
C 0.175 -2.179 1.270
H -0.365 -2.723 2.030
S -3.441 1.724 -2.136
C -2.283 2.064 -0.955
N -1.470 0.254 -2.129
H -1.085 -1.731 -0.457
C 1.608 -0.219 0.871
H 1.420 0.576 1.596
H -3.368 3.271 0.447
H 0.859 -0.570 -1.128
H -1.314 -0.691 0.947
H -1.693 2.888 0.892
H 2.703 -4.085 1.403
C 1.438 -2.796 0.782
N -0.106 1.121 -0.318
C 0.471 -0.223 -0.168
C -1.266 1.147 -1.113
H 1.303 1.788 -1.772
H 1.691 2.173 -0.081
O 1.829 -2.747 -0.548
C 1.540 -1.548 1.587
N -2.581 0.414 -2.758
C -2.356 3.147 0.068
O 1.746 -3.997 1.411
H 2.580 -0.039 0.412
H -2.032 4.102 -0.344
C 0.883 2.085 -0.803

Frequencies (harmonic, cm-1): 30, 51, 75, 96, 131, 158, 176, 186, 205, 216, 238, 251, 305, 322, 337, 350, 375, 415, 470, 483, 524, 542, 544, 557, 632, 670, 696, 703, 722, 750, 820, 855, 869, 886, 920, 921, 985, 1022, 1035, 1045, 1061, 1076, 1098, 1106, 1135, 1148, 1154, 1164, 1193, 1211, 1230, 1260, 1278, 1298, 1304, 1316, 1324, 1332, 1352, 1370, 1382, 1399, 1418, 1455, 1489, 1489, 1494, 1498, 1503, 1513, 1514, 1564, 2986, 3039, 3042, 3043, 3052, 3094, 3096, 3107, 3112, 3135, 3138, 3185, 3195, 3804, 3808
Zero-point energy: 158.0 kcal/mol
Entropy at 298.15 K (vibrations below 60 cm^-1 counted as 60): 520.3 J/(mol K)
Rotational constants (GHz): 1.101, 0.253, 0.233